Bond lengths and angles, calculated (gas phase, atoms numbered as in the SMILES, hydrogens last)

NN[C@H]1CN[C@H](NO)[C@H]2C[C@@H](O)[C@@]12NO

bond: length (Å)
- N1-N2: 1.432
- N2-C3: 1.462
- C3-C4: 1.515
- C4-N5: 1.466
- N5-C6: 1.448
- C6-N7: 1.483
- N7-O8: 1.437
- C6-C9: 1.511
- C9-C10: 1.541
- C10-C11: 1.545
- C11-O12: 1.398
- C11-C13: 1.558
- C13-N14: 1.453
- N14-O15: 1.439
- C13-C3: 1.526
- C13-C9: 1.560

angle: value (degrees)
- N1-N2-C3: 110.0
- N2-C3-C4: 112.0
- N2-C3-C13: 107.9
- C4-C3-C13: 111.7
- C3-C4-N5: 108.8
- C4-N5-C6: 118.9
- N5-C6-N7: 107.0
- N5-C6-C9: 114.6
- N7-C6-C9: 106.5
- C6-N7-O8: 107.1
- C6-C9-C10: 119.7
- C6-C9-C13: 114.9
- C10-C9-C13: 89.9
- C9-C10-C11: 89.0

NN[C@H]1CN[C@H](NO)[C@@H]2C[C@H](O)[C@@]21NO

bond: length (Å)
- N1-N2: 1.432
- N2-C3: 1.460
- C3-C4: 1.520
- C4-N5: 1.454
- N5-C6: 1.449
- C6-N7: 1.452
- N7-O8: 1.442
- C6-C9: 1.513
- C9-C10: 1.543
- C10-C11: 1.539
- C11-O12: 1.399
- C11-C13: 1.549
- C13-N14: 1.463
- N14-O15: 1.437
- C13-C3: 1.547
- C13-C9: 1.554

angle: value (degrees)
- N1-N2-C3: 110.7
- N2-C3-C4: 108.8
- N2-C3-C13: 114.9
- C4-C3-C13: 111.3
- C3-C4-N5: 108.7
- C4-N5-C6: 110.8
- N5-C6-N7: 109.0
- N5-C6-C9: 110.7
- N7-C6-C9: 108.6
- C6-N7-O8: 106.9
- C6-C9-C10: 121.2
- C6-C9-C13: 117.3
- C10-C9-C13: 87.9
- C9-C10-C11: 87.9

NN[C@H]1CN[C@H](S(N)(=O)=O)[C@H]1S(=O)(=O)Nc1cccnn1

bond: length (Å)
- N1-N2: 1.425
- N2-C3: 1.450
- C3-C4: 1.535
- C4-N5: 1.464
- N5-C6: 1.451
- C6-S7: 1.802
- S7-N8: 1.626
- S7=O9: 1.429
- S7=O10: 1.436
- C6-C11: 1.538
- C11-S12: 1.788
- S12=O13: 1.423
- S12=O14: 1.424
- S12-N15: 1.658
- N15-C16: 1.411
- C16:C17: 1.400
- C17:C18: 1.371
- C18:C19: 1.399
- C19:N20: 1.324
- N20:N21: 1.337
- C11-C3: 1.541
- N21:C16: 1.327

angle: value (degrees)
- N1-N2-C3: 118.2
- N2-C3-C4: 117.4
- N2-C3-C11: 113.1
- C4-C3-C11: 99.9
- C3-C4-N5: 103.2
- C4-N5-C6: 109.8
- N5-C6-S7: 112.6
- N5-C6-C11: 105.0
- S7-C6-C11: 114.0
- C6-S7-N8: 105.0
- C6-S7-O9: 107.3
- C6-S7-O10: 105.3
- N8-S7-O9: 107.4
- N8-S7-O10: 110.0

NN[C@H]1CN[C@@H](S(N)(=O)=O)[C@H]1S(=O)(=O)Nc1cccnn1

bond: length (Å)
- N1-N2: 1.430
- N2-C3: 1.448
- C3-C4: 1.550
- C4-N5: 1.469
- N5-C6: 1.438
- C6-S7: 1.817
- S7-N8: 1.645
- S7=O9: 1.432
- S7=O10: 1.431
- C6-C11: 1.534
- C11-S12: 1.784
- S12=O13: 1.422
- S12=O14: 1.425
- S12-N15: 1.656
- N15-C16: 1.409
- C16:C17: 1.399
- C17:C18: 1.373
- C18:C19: 1.397
- C19:N20: 1.326
- N20:N21: 1.333
- C11-C3: 1.547
- N21:C16: 1.329

angle: value (degrees)
- N1-N2-C3: 108.7
- N2-C3-C4: 116.0
- N2-C3-C11: 112.2
- C4-C3-C11: 102.8
- C3-C4-N5: 104.7
- C4-N5-C6: 108.9
- N5-C6-S7: 109.5
- N5-C6-C11: 99.9
- S7-C6-C11: 119.0
- C6-S7-N8: 104.6
- C6-S7-O9: 109.6
- C6-S7-O10: 104.6
- N8-S7-O9: 110.4
- N8-S7-O10: 106.3